Calculated reaction enthalpies from bond strengths (gas phase, 298.15 K, bond dissociation enthalpies in kJ/mol, machine-learned potential, ±2 kJ/mol)

COC(=O)C=CCS + ClCl → COC(=O)C=CC(S)Cl + Cl: ΔH -110.0 kJ/mol
  broken: C-H in COC(=O)C=CCS 333.3, Cl-Cl in ClCl 242.0
  formed: C-Cl in COC(=O)C=CC(S)Cl 254.2, H-Cl in Cl 431.1